# Vibrations (calculated, isolated molecules, harmonic)

## CS(=O)(=O)c1nc2c(s1)[C@@](F)([N+](=O)[O-])C[C@H](OCCO)O2, C9H11FN2O7S2

Harmonic vibrations (cm^-1): 21, 26, 35, 38, 63, 70, 89, 97, 126, 146, 178, 191, 208, 227, 247, 254, 273, 296, 312, 319, 344, 365, 377, 401, 441, 446, 494, 504, 528, 553, 563, 594, 600, 633, 711, 724, 734, 776, 777, 825, 866, 914, 914, 923, 970, 979, 980, 1017, 1054, 1072, 1095, 1112, 1124, 1137, 1180, 1191, 1193, 1242, 1268, 1278, 1318, 1352, 1367, 1372, 1382, 1394, 1396, 1401, 1423, 1434, 1450, 1455, 1460, 1465, 1468, 1504, 1513, 1577, 1627, 3024, 3032, 3062, 3072, 3087, 3100, 3116, 3159, 3169, 3182, 3834
Zero-point energy: 588 kJ/mol
Entropy at 298.15 K (vibrations below 60 cm^-1 counted as 60): 622.1 J/(mol K)
Rotational constants (GHz): 0.357, 0.186, 0.142

## CS(=O)(=O)c1nc[nH]c1C#Cc1c[nH]nc1C#CC(F)F, C12H8F2N4O2S

Harmonic vibrations (cm^-1): 16, 27, 29, 39, 57, 58, 73, 92, 128, 159, 164, 188, 205, 213, 248, 292, 315, 336, 350, 383, 415, 434, 462, 482, 508, 527, 542, 551, 565, 587, 604, 626, 662, 690, 702, 715, 723, 769, 786, 827, 851, 950, 953, 976, 981, 997, 1062, 1082, 1088, 1131, 1151, 1169, 1179, 1239, 1266, 1272, 1330, 1350, 1374, 1378, 1381, 1384, 1404, 1453, 1457, 1466, 1487, 1504, 1514, 1572, 1639, 2302, 2318, 3062, 3123, 3169, 3180, 3268, 3281, 3608, 3678
Zero-point energy: 512 kJ/mol
Entropy at 298.15 K (vibrations below 60 cm^-1 counted as 60): 610.6 J/(mol K)
Rotational constants (GHz): 0.368, 0.166, 0.119

## CS(=O)(=O)c1nc[nH]c1Cc1ccccc1, C11H12N2O2S

Harmonic vibrations (cm^-1): 12, 25, 36, 66, 124, 128, 203, 214, 223, 248, 314, 332, 351, 356, 411, 453, 490, 514, 569, 593, 606, 628, 666, 701, 708, 720, 783, 795, 835, 838, 865, 930, 941, 954, 977, 982, 992, 1010, 1019, 1050, 1076, 1100, 1134, 1172, 1173, 1199, 1202, 1231, 1262, 1268, 1322, 1338, 1350, 1364, 1370, 1381, 1451, 1457, 1466, 1486, 1491, 1523, 1534, 1604, 1632, 1654, 3056, 3063, 3121, 3170, 3171, 3174, 3181, 3189, 3198, 3210, 3267, 3632
Zero-point energy: 576 kJ/mol
Entropy at 298.15 K (vibrations below 60 cm^-1 counted as 60): 502.4 J/(mol K)
Rotational constants (GHz): 1.147, 0.255, 0.238

## CS(=O)(=O)c1ncc(S)[nH]1, C4H6N2O2S2

Harmonic vibrations (cm^-1): 40, 101, 124, 186, 205, 207, 249, 312, 324, 346, 435, 493, 514, 582, 616, 662, 711, 787, 872, 965, 968, 979, 988, 1020, 1119, 1178, 1188, 1275, 1354, 1362, 1387, 1430, 1456, 1462, 1466, 1549, 2679, 3062, 3170, 3181, 3268, 3634
Zero-point energy: 287 kJ/mol
Entropy at 298.15 K (vibrations below 60 cm^-1 counted as 60): 417.4 J/(mol K)
Rotational constants (GHz): 2.592, 0.540, 0.497

## CS(=O)(=O)c1ncc2c(n1)[C@@H](S[C@@H]1CCC[C@@H]1CN)[C@H](O)CC2, C15H23N3O3S2

Harmonic vibrations (cm^-1): 1, 26, 36, 41, 65, 77, 81, 89, 112, 130, 133, 178, 183, 201, 211, 212, 236, 250, 269, 291, 311, 323, 340, 369, 380, 391, 403, 437, 448, 451, 464, 501, 510, 514, 552, 595, 620, 638, 670, 676, 719, 762, 784, 793, 820, 824, 846, 861, 865, 894, 913, 938, 955, 956, 968, 972, 977, 982, 1020, 1024, 1048, 1074, 1080, 1110, 1116, 1119, 1145, 1156, 1162, 1173, 1186, 1194, 1215, 1219, 1230, 1244, 1251, 1254, 1277, 1280, 1286, 1287, 1301, 1309, 1334, 1336, 1350, 1351, 1356, 1360, 1374, 1383, 1392, 1396, 1401, 1414, 1446, 1450, 1454, 1464, 1486, 1487, 1493, 1497, 1503, 1517, 1588, 1616, 1660, 2970, 3004, 3030, 3033, 3036, 3037, 3045, 3047, 3066, 3066, 3071, 3086, 3088, 3095, 3111, 3112, 3116, 3166, 3169, 3193, 3496, 3576, 3754
Zero-point energy: 1002 kJ/mol
Entropy at 298.15 K (vibrations below 60 cm^-1 counted as 60): 664.5 J/(mol K)
Rotational constants (GHz): 0.273, 0.200, 0.128

## CS(=O)(=O)c1ncc2c(n1)[C@@H](S[C@@H]1CCC[C@H]1CN)[C@@H](O)CC2, C15H23N3O3S2

Harmonic vibrations (cm^-1): 23, 29, 46, 50, 54, 88, 104, 111, 140, 166, 174, 199, 207, 214, 224, 238, 258, 277, 278, 302, 314, 334, 352, 367, 381, 407, 422, 429, 439, 455, 514, 524, 534, 544, 575, 612, 625, 669, 731, 752, 776, 786, 812, 823, 833, 848, 864, 882, 894, 906, 937, 947, 956, 963, 968, 976, 982, 999, 1000, 1015, 1021, 1058, 1082, 1085, 1096, 1120, 1129, 1156, 1160, 1179, 1182, 1202, 1213, 1228, 1229, 1250, 1253, 1259, 1277, 1278, 1286, 1292, 1315, 1324, 1330, 1335, 1342, 1351, 1356, 1368, 1377, 1380, 1386, 1392, 1414, 1432, 1449, 1451, 1460, 1478, 1488, 1495, 1498, 1508, 1514, 1521, 1590, 1612, 1649, 3002, 3013, 3014, 3022, 3033, 3043, 3044, 3050, 3052, 3058, 3066, 3080, 3093, 3095, 3106, 3112, 3141, 3164, 3170, 3192, 3348, 3489, 3576
Zero-point energy: 1006 kJ/mol
Entropy at 298.15 K (vibrations below 60 cm^-1 counted as 60): 644.2 J/(mol K)
Rotational constants (GHz): 0.316, 0.184, 0.135